# Vibrations of CN(C)[C@H]1CCCc2ccncc21, C11H16N2, computed (isolated molecules, harmonic)

Harmonic vibrations (cm^-1): 54, 81, 121, 169, 202, 256, 258, 288, 298, 314, 372, 406, 432, 452, 463, 515, 550, 591, 665, 735, 784, 814, 836, 854, 896, 921, 951, 966, 1000, 1016, 1064, 1073, 1081, 1088, 1107, 1122, 1159, 1188, 1193, 1204, 1219, 1225, 1244, 1278, 1284, 1312, 1316, 1354, 1369, 1381, 1383, 1400, 1442, 1443, 1470, 1480, 1489, 1496, 1502, 1506, 1514, 1523, 1527, 1610, 1641, 2954, 2959, 2998, 3021, 3029, 3036, 3068, 3073, 3078, 3086, 3091, 3116, 3121, 3167, 3185, 3188
Zero-point energy: 670.6 kJ/mol
Entropy at 298.15 K (vibrations below 60 cm^-1 counted as 60): 439.9 J/(mol K)
Rotational constants (GHz): 1.213, 0.706, 0.497